## Computed reaction enthalpies from bond strengths (isolated molecules, 298.15 K, bond dissociation enthalpies in kcal/mol, machine-learned potential, ±0.5 kcal/mol)

C=CCC(Cl)CCO + methane, C → C=CCC(Cl)CCOC + hydrogen, [H][H]
Broken: O-H in C=CCC(Cl)CCO 105.9, C-H in methane, C 104.7
Formed: O-C in C=CCC(Cl)CCOC 84.9, H-H in hydrogen, [H][H] 104.1
ΔH = 210.6 - 189.0 = 21.6 kcal/mol